## Enthalpies of homolysis, calculated (gas phase, 298.15 K, machine-learned potential, ±1.8 kJ/mol)

### C=C(C)CC=NC

| bond | radicals formed | enthalpy of homolysis (kJ/mol) |
| --- | --- | --- |
| C-N | C=C(C)CC=[N] + methyl radical, [CH3] | 311 |
| C-C | [CH2]C(=C)C + [CH]=NC | 321 |
| C-H | C=C(C)[CH]C=NC + hydrogen atom, [H] | 339 |
| C-C | C=[C]C + [CH2]C=NC | 365 |
| C-H | [CH2]C(=C)CC=NC + hydrogen atom, [H] | 371 |
| C-H | [CH2]N=CCC(=C)C + hydrogen atom, [H] | 373 |
| C-H | C=C(C)C[C]=NC + hydrogen atom, [H] | 406 |
| C-C | C=[C]CC=NC + methyl radical, [CH3] | 419 |
| C-H | [CH]=C(C)CC=NC + hydrogen atom, [H] | 469 |

### C=CC(S)SC#N

| bond | radicals formed | enthalpy of homolysis (kJ/mol) |
| --- | --- | --- |
| C-S | C=C[CH]S + N#C[S] | 216 |
| C-S | C=C[CH]SC#N + sulfanyl radical, [SH] | 242 |
| C-H | C=C[C](S)SC#N + hydrogen atom, [H] | 339 |
| S-H | C=CC([S])SC#N + hydrogen atom, [H] | 369 |
| C-C | vinyl radical, [CH]=C + N#CS[CH]S | 385 |
| C-S | C=CC([S])S + [C]#N | 417 |
| C-H | C=[C]C(S)SC#N + hydrogen atom, [H] | 456 |
| C-H | [CH]=CC(S)SC#N + hydrogen atom, [H] | 471 |